Calculated conformers (isolated molecules, atoms numbered as in the SMILES, hydrogens last, machine-learned potential, ±0.4 kJ/mol)

CO/C(CP(C)C)=N/Cc1ccc(C)cc1:

conformer: shape | relative energy (kJ/mol)
1: C1-O2-C3-C4 178°; O2-C3-C4-P5 -86°; C3-C4-P5-C6 -53°; C3-N8-C9-C10 -131°; N8-C9-C10-C11 -15° | 0.0
2: C1-O2-C3-C4 180°; O2-C3-C4-P5 -52°; C3-C4-P5-C6 -58°; C3-N8-C9-C10 -81°; N8-C9-C10-C11 130° | 1.9
3: C1-O2-C3-C4 178°; O2-C3-C4-P5 -76°; C3-C4-P5-C6 89°; C3-N8-C9-C10 -71°; N8-C9-C10-C11 -48° | 2.5
4: C1-O2-C3-C4 178°; O2-C3-C4-P5 -95°; C3-C4-P5-C6 173°; C3-N8-C9-C10 -179°; N8-C9-C10-C11 -158° | 3.8

CO/C(CP(C)C)=N\Cc1ccc(C)cc1:

1: C1-O2-C3-C4 -8°; O2-C3-C4-P5 -80°; C3-C4-P5-C6 -74°; C3-N8-C9-C10 -180°; N8-C9-C10-C11 21° | 0.0
2: C1-O2-C3-C4 -18°; O2-C3-C4-P5 -92°; C3-C4-P5-C6 41°; C3-N8-C9-C10 -178°; N8-C9-C10-C11 159° | 3.4
3: C1-O2-C3-C4 -25°; O2-C3-C4-P5 -88°; C3-C4-P5-C6 -65°; C3-N8-C9-C10 -76°; N8-C9-C10-C11 -63° | 4.3
4: C1-O2-C3-C4 3°; O2-C3-C4-P5 -174°; C3-C4-P5-C6 -175°; C3-N8-C9-C10 -84°; N8-C9-C10-C11 -68° | 4.9

CO/C(CS(C)(=O)=O)=N/CB(O)O:

1: C1-O2-C3-C4 180°; O2-C3-C4-S5 -86°; C3-C4-S5-C6 67°; C3-N9-C10-B11 -174°; N9-C10-B11-O12 -179°; hydrogen bond O13-H···N9 2.14 Å | 0.0
2: C1-O2-C3-C4 -179°; O2-C3-C4-S5 88°; C3-C4-S5-C6 -63°; C3-N9-C10-B11 178°; N9-C10-B11-O12 -178°; hydrogen bond O13-H···N9 2.14 Å | 9.2
3: C1-O2-C3-C4 178°; O2-C3-C4-S5 -78°; C3-C4-S5-C6 -62°; C3-N9-C10-B11 178°; N9-C10-B11-O12 0°; hydrogen bond O12-H···N9 2.13 Å | 9.5
4: C1-O2-C3-C4 176°; O2-C3-C4-S5 -98°; C3-C4-S5-C6 164°; C3-N9-C10-B11 149°; N9-C10-B11-O12 -175°; hydrogen bond O13-H···N9 2.16 Å | 19.1
5: C1-O2-C3-C4 176°; O2-C3-C4-S5 -98°; C3-C4-S5-C6 171°; C3-N9-C10-B11 -99°; N9-C10-B11-O12 175° | 29.7